A relaxed molecule: calculated positions (Å); atoms in no particular order

atom x y z
C1 1.309 1.335 -1.380
H2 0.254 3.026 1.771
H3 1.889 2.448 1.283
H4 -0.708 -2.039 -3.414
O5 0.541 0.965 1.600
C6 -0.174 -1.672 0.397
H7 1.193 -3.185 -2.303
O8 -1.038 2.182 -0.653
H9 -1.772 -1.054 2.418
C10 -0.583 0.706 2.284
S11 -1.652 1.773 2.864
H12 2.362 1.557 -1.233
O13 0.113 -1.594 1.731
C14 0.706 -2.449 -0.358
C15 0.817 2.291 1.197
C16 -0.559 -1.938 -2.349
H17 1.047 0.340 -1.028
O18 0.809 3.843 -0.854
S19 0.344 2.531 -0.517
H20 1.039 1.446 -2.428
C21 0.509 -2.580 -1.724
H22 1.529 -2.936 0.145
H23 -1.917 -0.390 0.339
C24 -0.720 -0.788 2.524
C25 -1.425 -1.165 -1.590
H26 -0.424 -0.980 3.554
C27 -1.243 -1.026 -0.214
H28 -2.246 -0.644 -2.060

Bonds of each atom but hydrogen, with their lengths:
C1: H12 1.086, H17 1.087, S19 1.763, H20 1.088
O5: C10 1.341, C15 1.413
C6: O13 1.367, C14 1.396, C27 1.390
O8: S19 1.432
C10: O5 1.341, S11 1.618, C24 1.519
S11: C10 1.618
O13: C6 1.367, C24 1.404
C14: C6 1.396, C21 1.386, H22 1.081
C15: H2 1.089, H3 1.087, O5 1.413, S19 1.794
C16: H4 1.080, C21 1.394, C25 1.387
O18: S19 1.432
S19: C1 1.763, O8 1.432, C15 1.794, O18 1.432
C21: H7 1.081, C14 1.386, C16 1.394
C24: H9 1.090, C10 1.519, O13 1.404, H26 1.089
C25: C16 1.387, C27 1.395, H28 1.080
C27: C6 1.390, H23 1.079, C25 1.395

Double bonds: O8=S19, C10=S11, O18=S19
Aromatic bonds: C6:C14, C6:C27, C14:C21, C16:C21, C16:C25, C25:C27

SMILES: CS(=O)(=O)COC(=S)COc1ccccc1

Atoms in the order of the SMILES: C1, S19, O8, O18, C15, O5, C10, S11, C24, O13, C6, C27, C25, C16, C21, C14